## Computed enthalpies of isomers (isolated molecules, 298.15 K)

### C11H10O2S (±1 kJ/mol)

isomer	relative enthalpy (kJ/mol)
C#CC[C@H]1COC(=O)[C@@H]1c1cccs1	0
C#CC[C@H]1COC(=O)[C@H]1c1cccs1	2

### C11H16O2 (±1 kJ/mol)

isomer	relative enthalpy (kJ/mol)
CC(C)(C)/C=C/[C@H](O)c1ccco1	0
CC(C)(C)/C=C\[C@H](O)c1ccco1	17

### C14H21F2N3 (±3 kJ/mol)

isomer	relative enthalpy (kJ/mol)
CN1CC[C@H](CCCc2ccc(C(F)F)cc2N)N1	0
CN[C@]12CC[C@H]1C[C@H](CCCn1cc(F)c(F)n1)C2	117

### C7H6N2O (±0.8 kJ/mol)

isomer	relative enthalpy (kJ/mol)
C=CO[C@H](C#N)/C=C/C#N	0
C=CO[C@H](C#N)/C=C\C#N	1

### C7H4BrN3 (±2 kJ/mol)

isomer	relative enthalpy (kJ/mol)
Brc1cnc2ccncc2n1	0
Brc1cnc2nccnc2c1	1

### C18H12F3NO2 (±4 kJ/mol)

isomer	relative enthalpy (kJ/mol)
O=C(Nc1ccc2ccccc2c1)c1cccc(OC(F)(F)F)c1	0
Cc1cccc(C(=O)c2cccc3ccncc23)c1OC(F)(F)F	69

### C6H10O2S2 (±0.8 kJ/mol)

isomer	relative enthalpy (kJ/mol)
C1O[C@@H]1CSSC[C@H]1CO1	0
C1O[C@H]1CSSC[C@H]1CO1	4

### C6H7BrO2 (±0.8 kJ/mol)

isomer	relative enthalpy (kJ/mol)
C=CO[C@H](Br)/C=C/C=O	0
C=CO[C@H](Br)/C=C\C=O	10